Conformers, calculated (gas phase, atoms numbered as in the SMILES, hydrogens last, from a machine-learned potential, ±0.004 eV):

C[C@@H](O)[C@@H](O)C=O:

conformer,shape,energy above the lowest (eV)
1,C1-C2-O3-H12 178°; C1-C2-C4-O5 177°; C2-C4-O5-H14 131°; C2-C4-C6-O7 -125°; hydrogen bond O5-H···O7 2.02 Å,0.000
2,C1-C2-O3-H12 72°; C1-C2-C4-O5 -66°; C2-C4-O5-H14 120°; C2-C4-C6-O7 -120°; hydrogen bond O5-H···O7 2.06 Å,0.030
3,C1-C2-O3-H12 -49°; C1-C2-C4-O5 58°; C2-C4-O5-H14 123°; C2-C4-C6-O7 -122°; hydrogen bond O5-H···O7 2.01 Å,0.035
4,C1-C2-O3-H12 57°; C1-C2-C4-O5 175°; C2-C4-O5-H14 41°; C2-C4-C6-O7 -5°; hydrogen bond O3-H···O7 2.20 Å; hydrogen bond O5-H···O3 2.28 Å,0.104
5,C1-C2-O3-H12 179°; C1-C2-C4-O5 57°; C2-C4-O5-H14 -68°; C2-C4-C6-O7 33°; hydrogen bond O3-H···O7 2.03 Å,0.121

C[C@@H](O)[C@H](O)C=O:

conformer,shape,energy above the lowest (eV)
1,C1-C2-O3-H12 69°; C1-C2-C4-O5 -62°; C2-C4-O5-H14 -130°; C2-C4-C6-O7 126°; hydrogen bond O5-H···O7 2.03 Å,0.000
2,C1-C2-O3-H12 171°; C1-C2-C4-O5 -171°; C2-C4-O5-H14 -118°; C2-C4-C6-O7 117°; hydrogen bond O3-H···O5 2.19 Å; hydrogen bond O5-H···O7 2.03 Å,0.033
3,C1-C2-O3-H12 -58°; C1-C2-C4-O5 65°; C2-C4-O5-H14 -126°; C2-C4-C6-O7 124°; hydrogen bond O5-H···O7 2.03 Å,0.078
4,C1-C2-O3-H12 -164°; C1-C2-C4-O5 -63°; C2-C4-O5-H14 -41°; C2-C4-C6-O7 -3°; hydrogen bond O3-H···O7 2.27 Å; hydrogen bond O5-H···O3 2.27 Å,0.082
5,C1-C2-O3-H12 -162°; C1-C2-C4-O5 68°; C2-C4-O5-H14 -127°; C2-C4-C6-O7 125°; hydrogen bond O5-H···O7 2.03 Å,0.091

C[C@@H](O)[C@H](O)CC#N:

conformer,shape,energy above the lowest (eV)
1,C1-C2-O3-H13 67°; C1-C2-C4-O5 -65°; C2-C4-O5-H15 -179°; C2-C4-C6-C7 174°,0.000
2,C1-C2-O3-H13 -50°; C1-C2-C4-O5 -65°; C2-C4-O5-H15 -43°; C2-C4-C6-C7 -63°; hydrogen bond O5-H···O3 2.18 Å,0.000
3,C1-C2-O3-H13 -164°; C1-C2-C4-O5 -78°; C2-C4-O5-H15 -29°; C2-C4-C6-C7 51°; hydrogen bond O5-H···O3 2.05 Å,0.002
4,C1-C2-O3-H13 171°; C1-C2-C4-O5 -177°; C2-C4-O5-H15 171°; C2-C4-C6-C7 174°; hydrogen bond O3-H···O5 2.20 Å,0.010
5,C1-C2-O3-H13 -71°; C1-C2-C4-O5 -179°; C2-C4-O5-H15 43°; C2-C4-C6-C7 50°; hydrogen bond O5-H···O3 2.17 Å,0.028

C[C@@H](O)[C@@H](O)CCC(=O)O:

conformer,shape,energy above the lowest (eV)
1,C1-C2-O3-H15 -160°; C1-C2-C4-O5 63°; C2-C4-O5-H17 -62°; C2-C4-C6-C7 -64°; C4-C6-C7-C8 89°; hydrogen bond O3-H···O9 1.94 Å,0.000
2,C1-C2-O3-H15 178°; C1-C2-C4-O5 179°; C2-C4-O5-H17 122°; C2-C4-C6-C7 177°; C4-C6-C7-C8 84°; hydrogen bond O5-H···O9 1.86 Å,0.007
3,C1-C2-O3-H15 76°; C1-C2-C4-O5 -62°; C2-C4-O5-H17 -154°; C2-C4-C6-C7 -170°; C4-C6-C7-C8 -48°; hydrogen bond O3-H···O5 2.27 Å; hydrogen bond O5-H···O9 2.12 Å,0.031
4,C1-C2-O3-H15 -45°; C1-C2-C4-O5 -62°; C2-C4-O5-H17 -50°; C2-C4-C6-C7 174°; C4-C6-C7-C8 -177°; hydrogen bond O5-H···O3 2.24 Å,0.036
5,C1-C2-O3-H15 -73°; C1-C2-C4-O5 175°; C2-C4-O5-H17 60°; C2-C4-C6-C7 -172°; C4-C6-C7-C8 78°,0.078

C[C@@H](O)[C@H](O)CCC(=O)O:

conformer,shape,energy above the lowest (eV)
1,C1-C2-O3-H15 -157°; C1-C2-C4-O5 -62°; C2-C4-O5-H17 -44°; C2-C4-C6-C7 -60°; C4-C6-C7-C8 88°; hydrogen bond O3-H···O9 1.99 Å; hydrogen bond O5-H···O3 2.26 Å,0.000
2,C1-C2-O3-H15 163°; C1-C2-C4-O5 -167°; C2-C4-O5-H17 -172°; C2-C4-C6-C7 -150°; C4-C6-C7-C8 -67°; hydrogen bond O3-H···O5 2.05 Å; hydrogen bond O5-H···O9 1.87 Å,0.033
3,C1-C2-O3-H15 47°; C1-C2-C4-O5 -176°; C2-C4-O5-H17 40°; C2-C4-C6-C7 177°; C4-C6-C7-C8 71°; hydrogen bond O5-H···O3 2.16 Å,0.047
4,C1-C2-O3-H15 -43°; C1-C2-C4-O5 -64°; C2-C4-O5-H17 -47°; C2-C4-C6-C7 -176°; C4-C6-C7-C8 73°; hydrogen bond O5-H···O3 2.22 Å,0.062
5,C1-C2-O3-H15 -66°; C1-C2-C4-O5 -177°; C2-C4-O5-H17 45°; C2-C4-C6-C7 176°; C4-C6-C7-C8 178°; hydrogen bond O5-H···O3 2.15 Å,0.065

C[C@@H](O)[C@@H](O)CCO:

conformer,shape,energy above the lowest (eV)
1,C1-C2-O3-H13 58°; C1-C2-C4-O5 -176°; C2-C4-O5-H15 29°; C2-C4-C6-C7 -69°; C4-C6-C7-O8 75°; hydrogen bond O3-H···O8 1.85 Å; hydrogen bond O5-H···O3 2.11 Å,0.000
2,C1-C2-O3-H13 -45°; C1-C2-C4-O5 -63°; C2-C4-O5-H15 -50°; C2-C4-C6-C7 176°; C4-C6-C7-O8 73°; hydrogen bond O8-H···O5 1.99 Å,0.012
3,C1-C2-O3-H13 48°; C1-C2-C4-O5 -179°; C2-C4-O5-H15 39°; C2-C4-C6-C7 -178°; C4-C6-C7-O8 71°; hydrogen bond O5-H···O3 2.16 Å; hydrogen bond O8-H···O5 1.98 Å,0.048
4,C1-C2-O3-H13 -49°; C1-C2-C4-O5 56°; C2-C4-O5-H15 163°; C2-C4-C6-C7 170°; C4-C6-C7-O8 62°; hydrogen bond O5-H···O8 1.95 Å,0.058
5,C1-C2-O3-H13 -72°; C1-C2-C4-O5 -179°; C2-C4-O5-H15 46°; C2-C4-C6-C7 -65°; C4-C6-C7-O8 77°; hydrogen bond O5-H···O3 2.20 Å; hydrogen bond O8-H···O3 1.90 Å,0.077